Computed geometry and vibrations (isolated molecules, Å, at the energy minimum)

Cc1ccc(C[C@](N)(C#N)N(C)C)cc1, C12H17N3

Harmonic vibrations (cm^-1): 20, 34, 60, 73, 88, 139, 162, 188, 198, 248, 257, 275, 320, 338, 345, 369, 396, 417, 428, 433, 469, 496, 533, 587, 606, 651, 703, 742, 768, 831, 845, 856, 889, 892, 938, 968, 987, 1008, 1023, 1041, 1065, 1067, 1078, 1128, 1136, 1174, 1192, 1206, 1223, 1234, 1247, 1289, 1295, 1319, 1331, 1354, 1365, 1418, 1440, 1446, 1472, 1481, 1497, 1498, 1502, 1511, 1515, 1529, 1556, 1621, 1642, 1665, 2274, 2968, 2972, 3039, 3062, 3090, 3090, 3106, 3119, 3129, 3139, 3160, 3167, 3172, 3183, 3190, 3501, 3593
Zero-point energy: 171.7 kcal/mol
Entropy at 298.15 K (vibrations below 60 cm^-1 counted as 60): 521.4 J/(mol K)
Rotational constants (GHz): 1.365, 0.331, 0.300

32
Cc1ccc(C[C@](N)(C#N)N(C)C)cc1
C -0.793 -0.891 -1.512
C 0.828 -1.713 0.047
H -0.859 1.218 3.475
H 0.508 -3.830 -3.966
H -2.056 3.725 2.121
H 0.517 2.929 -0.518
H -0.542 2.928 3.786
H 0.318 1.452 -1.210
C 1.466 1.199 1.168
H -1.766 0.380 0.584
H -2.554 2.046 1.889
N 2.576 0.967 1.398
C -0.225 -0.844 -0.239
C -0.254 2.081 3.165
H -2.019 3.018 0.499
C -0.725 0.134 0.788
H -1.621 -0.234 -1.750
H -0.667 -0.307 1.784
C 1.302 -2.595 -0.917
C 0.742 -2.637 -2.193
H 0.794 1.863 3.354
H -0.776 -1.798 -3.453
C -1.851 2.820 1.552
C -0.315 -1.774 -2.474
H 1.642 -4.496 -2.789
H 2.107 -3.119 -3.780
H 2.118 -3.262 -0.671
N -0.041 2.085 -0.507
C 0.045 1.476 0.807
C 1.277 -3.574 -3.239
H 1.283 -1.699 1.028
N -0.459 2.452 1.774

C=C(CO/C=C/CCO)C1CC1, C10H16O2

Harmonic vibrations (cm^-1): 28, 35, 39, 83, 95, 112, 158, 205, 262, 281, 302, 331, 359, 393, 410, 493, 522, 602, 661, 727, 751, 805, 811, 839, 873, 924, 926, 930, 954, 968, 988, 996, 1028, 1042, 1054, 1080, 1097, 1124, 1130, 1140, 1200, 1202, 1222, 1224, 1250, 1257, 1286, 1314, 1357, 1376, 1383, 1397, 1431, 1438, 1462, 1474, 1480, 1511, 1517, 1521, 1699, 1705, 2997, 3000, 3034, 3055, 3086, 3103, 3147, 3150, 3153, 3157, 3179, 3188, 3237, 3242, 3250, 3797
Zero-point energy: 153.0 kcal/mol
Entropy at 298.15 K (vibrations below 60 cm^-1 counted as 60): 483.3 J/(mol K)
Rotational constants (GHz): 2.446, 0.322, 0.308

28
C=C(CO/C=C/CCO)C1CC1
H 2.597 -1.432 -2.755
H -0.394 1.220 1.895
C -0.083 0.641 -2.065
C -0.062 0.236 2.200
H -1.129 0.921 -3.880
H 0.816 -1.802 -2.896
H -1.379 -0.295 5.334
H -1.931 0.850 4.108
H 2.064 0.903 -2.159
C 1.608 -1.075 -2.995
O -2.187 -1.169 3.712
H -1.186 0.900 -0.245
H 0.547 0.719 4.193
H 0.590 -0.087 -4.698
H 0.500 1.454 -0.172
C -0.023 -0.053 3.670
C -1.169 0.883 -2.801
H 2.352 0.331 -4.547
H -2.129 1.054 -2.333
H 0.472 -1.009 3.851
C -0.166 0.679 -0.570
H -2.089 -1.118 2.757
H 0.589 -1.680 1.587
O 0.243 -0.583 -0.057
C -1.426 -0.110 4.262
C 1.459 -0.029 -4.061
C 0.257 -0.693 1.291
C 1.259 0.345 -2.622

O=C[C@H](CCC(=O)O)c1ccc(F)cc1, C11H11FO3

Harmonic vibrations (cm^-1): 28, 35, 39, 74, 74, 112, 182, 188, 224, 276, 285, 335, 399, 421, 423, 480, 515, 540, 562, 613, 637, 658, 672, 734, 766, 820, 834, 837, 853, 881, 918, 960, 980, 996, 1020, 1035, 1084, 1114, 1129, 1168, 1180, 1209, 1222, 1253, 1267, 1281, 1318, 1322, 1345, 1360, 1390, 1421, 1428, 1453, 1471, 1477, 1551, 1643, 1657, 1770, 1808, 2934, 3049, 3062, 3066, 3107, 3116, 3176, 3186, 3216, 3217, 3771
Zero-point energy: 126.7 kcal/mol
Entropy at 298.15 K (vibrations below 60 cm^-1 counted as 60): 499.3 J/(mol K)
Rotational constants (GHz): 1.271, 0.279, 0.245

26
O=C[C@H](CCC(=O)O)c1ccc(F)cc1
H -1.341 2.148 -0.185
C -0.345 2.142 0.239
C 1.386 3.237 1.455
H 2.375 0.153 0.542
O -0.705 -4.492 -0.837
C 2.216 2.139 1.331
F 1.834 4.317 2.115
H 0.055 -5.077 -0.725
H -0.733 -1.076 1.211
O 0.713 -3.128 0.227
C -1.113 -0.954 0.197
C 1.744 1.026 0.644
H 0.795 -0.874 -0.804
C -0.058 -0.214 -0.623
H 3.205 2.162 1.763
H -2.012 -0.339 0.251
H -0.502 4.145 1.039
H -1.797 -2.243 -1.414
O -1.725 0.132 -2.333
H -2.331 -2.741 0.165
H 0.186 0.670 -2.641
C -1.483 -2.314 -0.373
C -0.364 -3.313 -0.280
C 0.110 3.264 0.921
C 0.463 1.012 0.094
C -0.574 0.221 -1.977

CS(=O)(=O)[C@H]1CCCC[C@H]1S, C7H14O2S2

Harmonic vibrations (cm^-1): 72, 106, 142, 163, 200, 213, 245, 270, 296, 309, 324, 363, 394, 468, 479, 489, 549, 578, 688, 715, 804, 833, 858, 881, 905, 925, 960, 976, 981, 1038, 1054, 1082, 1103, 1111, 1156, 1166, 1222, 1241, 1261, 1308, 1310, 1333, 1336, 1351, 1362, 1370, 1389, 1391, 1395, 1457, 1471, 1486, 1494, 1497, 1508, 2700, 3020, 3025, 3027, 3034, 3044, 3063, 3086, 3089, 3096, 3099, 3114, 3168, 3183
Zero-point energy: 131.3 kcal/mol
Entropy at 298.15 K (vibrations below 60 cm^-1 counted as 60): 438.9 J/(mol K)
Rotational constants (GHz): 1.292, 0.687, 0.563

25
CS(=O)(=O)[C@H]1CCCC[C@H]1S
H 3.601 1.011 -1.071
H -1.157 -1.180 2.170
C -1.081 -0.128 1.882
C 0.276 0.116 1.225
H -2.206 1.290 0.717
C -0.755 -0.333 -1.067
S 2.012 -0.623 -0.805
H -2.178 -1.636 -0.153
O 2.823 -1.523 -0.033
H -0.669 -0.981 -1.934
H -2.905 -0.313 -1.060
H 0.180 1.128 -2.672
H -1.155 0.459 2.797
H -3.182 0.003 1.398
H 0.291 -1.737 0.144
C 0.368 -0.667 -0.082
H 1.967 1.737 -0.961
C -2.221 0.218 0.930
S -0.715 1.380 -1.710
H 1.086 -0.184 1.890
C 2.650 1.004 -0.542
C -2.098 -0.567 -0.372
O 1.876 -0.820 -2.223
H 2.807 1.163 0.520
H 0.385 1.182 1.015

C#CCNC(=S)Nc1ccc(N)cc1, C10H11N3S

Harmonic vibrations (cm^-1): 20, 35, 47, 54, 106, 128, 183, 223, 279, 290, 312, 322, 356, 407, 424, 426, 466, 492, 518, 542, 588, 614, 639, 642, 656, 681, 727, 808, 827, 832, 860, 879, 959, 969, 974, 1006, 1032, 1088, 1143, 1169, 1190, 1231, 1255, 1265, 1307, 1320, 1330, 1352, 1412, 1469, 1508, 1520, 1561, 1564, 1632, 1657, 1676, 2185, 3052, 3087, 3177, 3178, 3196, 3198, 3462, 3572, 3602, 3630, 3676
Zero-point energy: 122.9 kcal/mol
Entropy at 298.15 K (vibrations below 60 cm^-1 counted as 60): 500.0 J/(mol K)
Rotational constants (GHz): 0.868, 0.352, 0.270

25
C#CCNC(=S)Nc1ccc(N)cc1
H 2.430 -1.609 -1.142
H -2.803 -1.108 -0.479
C 1.575 -1.625 -0.479
C 1.096 4.173 -0.397
C 1.694 -2.203 0.787
N 2.918 -2.698 1.229
H 0.274 -0.668 -1.891
C -0.741 -1.089 -0.053
C -1.293 3.045 -0.749
H -1.678 3.256 -1.746
S -3.753 1.317 -1.101
C 0.014 3.670 -0.561
H -2.015 3.453 -0.040
H 2.044 4.629 -0.254
H 0.655 -2.655 2.613
C 0.577 -2.217 1.626
N -1.171 1.610 -0.569
N -1.976 -0.536 -0.479
C -2.225 0.785 -0.697
C 0.367 -1.088 -0.899
H -1.477 -1.654 1.877
H -0.287 1.246 -0.254
C -0.623 -1.656 1.214
H 2.854 -3.396 1.951
H 3.546 -2.981 0.496